**Geometry, calculated (gas phase, Å, at the energy minimum)**

**CC(=O)OCC(=O)OC[N+](=O)[O-], C5H7NO6**

19
CC(=O)OCC(=O)OC[N+](=O)[O-] C5H7NO6
N -0.66 -0.09 3.50
H 1.08 0.63 2.60
H -2.07 -0.06 -0.49
O 1.14 0.91 -1.91
H 0.31 -1.17 -4.10
C 1.08 -1.04 -3.34
C -0.22 0.13 0.52
C 0.59 -0.09 -2.29
C 0.04 0.96 2.67
H 1.99 -0.64 -3.78
H -1.10 1.34 -0.99
O -1.56 -0.73 2.99
O 0.61 -0.70 0.71
O -0.24 -0.20 4.64
H 1.28 -2.00 -2.88
O -0.56 1.09 1.43
C -1.07 0.29 -0.71
O -0.59 -0.51 -1.77
H -0.06 1.89 3.21

Rotational constants (GHz): 2.855, 0.416, 0.409

**C=C[C@H](N/C=C/O)[S@](C)=O, C6H11NO2S**

21
C=C[C@H](N/C=C/O)[S@](C)=O C6H11NO2S
O -0.99 -2.42 1.53
H 0.98 -1.71 1.00
H -0.41 0.39 0.73
H 1.44 1.69 -0.16
H -1.33 1.90 -0.95
C 2.26 1.10 0.20
H -2.99 -0.04 -0.17
H -1.06 1.54 -2.75
H -3.64 -1.35 0.85
H 3.08 -0.75 0.77
C -0.95 1.23 -1.72
H 0.07 -0.56 -2.17
C -2.79 -0.70 0.67
O 3.40 1.86 0.35
H 4.10 1.31 0.69
N 1.08 -1.05 0.24
S -1.40 -1.77 0.27
C -0.18 -0.40 -0.00
C -0.33 0.09 -1.40
H -2.54 -0.14 1.57
C 2.20 -0.21 0.43

Rotational constants (GHz): 1.841, 0.663, 0.537

**C=C[C@H](N/C=C/O)[S@@](C)=O, C6H11NO2S**

21
C=C[C@H](N/C=C/O)[S@@](C)=O C6H11NO2S
C -0.17 0.21 0.64
H 1.41 -0.93 0.15
C -2.13 1.73 0.46
C -1.34 -2.25 1.06
H -1.37 -3.13 1.70
H 0.31 1.04 1.17
C 2.58 0.68 -1.42
H -3.09 2.00 0.05
H -1.70 2.40 1.21
C 1.26 0.51 -1.26
N 0.70 -0.41 -0.34
S -0.40 -1.03 1.99
O 0.95 -1.61 2.18
H -0.82 -2.47 0.13
H -2.34 -1.88 0.88
O 3.18 1.45 -2.37
C -1.48 0.64 0.07
H 2.50 1.86 -2.92
H -1.90 -0.02 -0.68
H 3.30 0.17 -0.79
H 0.55 1.04 -1.89

Rotational constants (GHz): 1.604, 0.647, 0.515

**FC(F)/C=C(/Oc1ccccc1)C1CC1, C12H12F2O**

27
FC(F)/C=C(/Oc1ccccc1)C1CC1 C12H12F2O
C -0.39 1.26 2.46
C 0.21 -2.76 1.72
C 0.01 -1.86 2.90
C 0.37 -0.39 0.78
H -0.61 2.28 -4.54
H -1.66 -0.84 -1.77
H -0.56 1.44 0.29
C 0.86 -1.41 1.74
H 1.59 2.51 -3.43
C -0.97 -0.10 -2.15
C 0.27 0.04 -1.54
H 0.84 -3.63 1.83
H 0.52 -2.10 3.82
C -0.21 0.78 1.07
H -0.96 -1.40 3.01
F -1.72 1.25 2.81
C 0.87 1.78 -3.07
C 1.20 0.97 -1.99
H -2.24 0.61 -3.72
O 0.61 -0.81 -0.50
F -0.00 2.56 2.54
H 2.15 1.05 -1.49
H 1.93 -1.41 1.89
C -1.28 0.71 -3.23
C -0.36 1.65 -3.69
H -0.63 -2.89 1.05
H 0.15 0.70 3.21

Rotational constants (GHz): 0.858, 0.378, 0.307

**c1ccc2cc(S[C@H]3CS[C@@H]4CCS[C@@H]43)ccc2c1, C16H16S3**

35
c1ccc2cc(S[C@H]3CS[C@@H]4CCS[C@@H]43)ccc2c1 C16H16S3
H 0.34 -0.16 5.17
C -1.22 -0.37 -3.04
S 2.63 -0.21 3.31
H 1.48 -2.33 3.46
C -0.16 -1.82 -1.41
C -2.22 -0.11 -4.00
H -3.03 1.28 -5.40
C -0.25 0.63 -2.77
C 0.28 -0.25 1.97
C 2.03 -1.80 2.69
H -0.23 0.20 1.12
C 0.74 0.39 -1.78
S 2.08 -1.10 0.05
H -0.10 -2.78 -0.91
H 2.87 -2.41 2.36
H -2.96 -0.88 -4.21
C 1.23 0.76 2.65
H 1.12 2.03 4.41
H 0.42 2.62 -3.25
H 1.62 1.46 1.91
C -2.26 1.09 -4.67
H -1.87 -2.37 -2.55
C -1.30 2.09 -4.39
H -1.15 0.81 5.08
C -0.32 1.86 -3.47
C 1.09 -1.47 1.54
C -1.14 -1.60 -2.34
H -0.25 2.17 3.29
C 0.45 1.47 3.75
S -0.98 -0.69 3.22
H -1.34 3.03 -4.92
C 0.79 -0.81 -1.12
C -0.31 0.40 4.50
H 0.43 -2.31 1.32
H 1.47 1.16 -1.56

Rotational constants (GHz): 0.614, 0.153, 0.147

**CC(=O)/C(COC(F)(F)F)=N/O, C5H6F3NO3**

18
CC(=O)/C(COC(F)(F)F)=N/O C5H6F3NO3
O -0.64 1.53 1.67
H 1.61 -0.71 -0.20
F 2.71 2.31 -0.22
H -1.35 1.90 2.20
C 2.11 1.67 -1.24
N -1.19 0.36 1.18
F 2.99 0.77 -1.69
C -0.87 -1.58 -0.13
C 1.04 0.14 0.15
H -2.49 -2.03 1.19
F 1.89 2.55 -2.20
O 0.94 1.13 -0.89
O -0.11 -2.26 -0.79
C -0.36 -0.29 0.45
C -2.30 -1.96 0.12
H -2.97 -1.20 -0.28
H -2.49 -2.92 -0.36
H 1.49 0.59 1.04

Rotational constants (GHz): 1.552, 0.531, 0.441